Reaction energies (calculated, isolated molecules, 298.15 K, machine-learned potential, ±0.6 kcal/mol)

reaction,heat of reaction (kcal/mol)
C=CCC=CC(=O)CN + C (methane) = C=CC(=O)CN + C=CCC (1-butene),6.0
C=CCC=CC(=O)CN + O (water) = C=CCC(O)CC(=O)CN,-11.2